**Geometry, computed (gas phase, Å, at the energy minimum)**

23
C8H13NO
C -3.41 2.54 1.05
C -1.59 1.15 0.13
H 0.60 -2.10 0.22
C 2.16 -0.71 0.64
O 0.85 -2.55 -2.34
H 2.54 -2.62 -1.23
N 0.11 -0.35 -0.74
H -4.24 2.66 1.73
H 2.96 0.89 1.74
H -1.29 1.95 -0.54
H 2.30 -1.09 -2.08
H 1.40 1.25 0.83
H 2.94 -1.39 0.94
H 0.09 -1.96 -2.39
C 1.13 -1.29 -0.29
C -2.72 1.39 1.01
H -3.16 3.37 0.40
C 1.79 -1.89 -1.53
C -0.92 -0.02 0.12
H 0.51 0.45 -1.22
H -1.21 -0.82 0.79
H -3.00 0.58 1.67
C 2.18 0.55 1.08

Structure: C=C/C=C/N[C@H](C=C)CO